# Isomers, calculated (gas phase, 298.15 K)

## C12H19N3O4Si (±1.3 kJ/mol)

isomer                                        relative enthalpy (kJ/mol)
CC[Si@@](C)(CC#N)c1cnn(C(=O)O[C@H](CO)OC)c1   0.0
CC[Si@@](C)(CC#N)c1cnn(C(=O)O[C@@H](CO)OC)c1  1.9

## C10H10O (±0.9 kJ/mol)

isomer                                 relative enthalpy (kJ/mol)
C1=C[C@@H]2C(=C1)C=C[C@@H]2[C@H]1CO1   0.0
C1=C[C@@H]2C(=C1)C=C[C@@H]2[C@@H]1CO1  0.1
C1=C[C@@H]2C(=C1)C=C[C@H]2[C@H]1CO1    1.1
C1=C[C@@H]2C(=C1)C=C[C@H]2[C@@H]1CO1   1.4

## C3H7BrSi (±0.6 kJ/mol)

isomer            relative enthalpy (kJ/mol)
C/C([SiH3])=C\Br  0.0
C/C([SiH3])=C/Br  6.9